Enthalpies of isomers (calculated, gas phase, 298.15 K)

C10H12N2O2 (±0.03 eV):

| isomer | enthalpy above the lowest of these (eV) |
| --- | --- |
| CC(=O)N/C=C\OCc1ccncc1 | 0.848 |
| CN(C)/C=C/c1ccc([N+](=O)[O-])cc1 | 3.501 |
| Nc1ccc(C/N=C/CC(=O)O)cc1 | 0.000 |
| COC(=O)C/N=C/c1ccc(N)cc1 | 0.397 |

C6H12BNO5 (±0.01 eV):

| isomer | enthalpy above the lowest of these (eV) |
| --- | --- |
| COC(=O)C/C(=N\CB(O)O)OC | 0.000 |
| COC(=O)C/C(=N/CB(O)O)OC | 0.113 |